Proton affinities of CCOC(=O)C(O)Br, calculated (gas phase, 298.15 K, ±1.9 kJ/mol):

ion formed,atom,proton affinity (kJ/mol)
CCOC(=[OH+])C(O)Br,O,815
CC[OH+]C(=O)C(O)Br,O,737